Isomers (computed, isolated molecules, 298.15 K)

C9H9N3O3S (±0.03 eV):

isomer,relative enthalpy (eV)
N#Cc1cccc(S(=O)(=O)NCC(N)=O)c1,0.488
CS(=O)(=O)c1nc2ccc(C(N)=O)cc2[nH]1,0.000
O=S(=O)(c1nnc[nH]1)[C@H]1CCc2ccoc21,2.520

C4H8O2Si (±0.007 eV):

isomer,relative enthalpy (eV)
O=C(O)/C=C\C[SiH3],0.017
O=C(O)/C=C/C[SiH3],0.000

C7H11F3O2 (±0.01 eV):

isomer,relative enthalpy (eV)
O[C@@H]1CC[C@@H](OC(F)(F)F)CC1,0.000
O[C@@H]1CC[C@H](OC(F)(F)F)CC1,0.048

C13H15NO (±0.011 eV):

isomer,relative enthalpy (eV)
NC[C@@H]1C=C[C@H](Oc2ccccc2)C=C1,0.000
NC[C@@H]1C=C[C@@H](Oc2ccccc2)C=C1,0.007

C15H26N2O2 (±0.04 eV):

isomer,relative enthalpy (eV)
O=C(N[C@]12CCCC[C@@H]1CCCOC2)[C@@H]1CCCN1,0.000
CO[C@]1(NC(=O)[C@@H]2CCC[C@H]3CC[C@H]32)CCCNC1,0.785
C#C[C@]12C[C@H](N(C)COCC)C[C@H]1[C@@H](NC)C[C@@H]2O,2.923
C1CC[C@H]2[C@H](C1)CON2CO[C@H]1NC[C@@H]2CCC[C@@H]21,2.193
CCN(C)[C@]12CCC[C@H]1[C@H]2O[C@@]1(C(C)=O)C[C@@H]1CN,2.815

C16H14BN3O3 (±0.014 eV):

isomer,relative enthalpy (eV)
Cc1cccc(/C=C/c2cc3cc(O)ncc3c(B(O)O)n2)n1,0.000
Cc1cccc(/C=C\c2cc3cc(O)ncc3c(B(O)O)n2)n1,0.247

C11H26B2N4O4 (±0.013 eV):

isomer,relative enthalpy (eV)
NCNN[C@H]1CC[C@@H]2CCC[C@H](B(O)O)N(B(O)O)[C@@H]2C1,0.016
NCNN[C@H]1CC[C@H]2CCC[C@H](B(O)O)N(B(O)O)[C@H]2C1,0.156
NCNN[C@H]1CC[C@H]2CCC[C@@H](B(O)O)N(B(O)O)[C@H]2C1,0.000
NCNN[C@H]1CC[C@H]2CCC[C@H](B(O)O)N(B(O)O)[C@@H]2C1,0.021

C18H22N4OS (±0.015 eV):

isomer,relative enthalpy (eV)
Cc1ncc(C(=O)c2c[nH]c(C[C@H]3CC[C@@H]4CCCS[C@H]43)n2)cn1,0.042
Cc1ncc(C(=O)c2c[nH]c(C[C@H]3CC[C@H]4CCCS[C@@H]43)n2)cn1,0.000
Cc1ncc(C(=O)c2c[nH]c(C[C@H]3CC[C@@H]4CCCS[C@@H]43)n2)cn1,0.083
Cc1ncc(C(=O)c2c[nH]c(C[C@H]3CC[C@H]4CCCS[C@H]43)n2)cn1,0.173